## Computed bond dissociation enthalpy by substituent (gas phase, 298.15 K, ±1.9 kJ/mol)

{"substituent": "hydroxymethyl", "molecule": "OCCC(O)=S", "product": "[CH2]CO + O[C]=S", "bond_dissociation_enthalpy_kj_per_mol": 392.8}
{"substituent": "H", "molecule": "CC(O)=S", "product": "[CH3] + O[C]=S", "bond_dissociation_enthalpy_kj_per_mol": 386.7}
{"substituent": "isopropyl", "molecule": "CC(C)CC(O)=S", "product": "[CH2]C(C)C + O[C]=S", "bond_dissociation_enthalpy_kj_per_mol": 385.4}
{"substituent": "propynyl", "molecule": "CC#CCC(O)=S", "product": "[CH2]C#CC + O[C]=S", "bond_dissociation_enthalpy_kj_per_mol": 324.3}
{"substituent": "2-oxopropyl", "molecule": "CC(=O)CCC(O)=S", "product": "[CH2]CC(C)=O + O[C]=S", "bond_dissociation_enthalpy_kj_per_mol": 389.9}
{"substituent": "chloro", "molecule": "OC(=S)CCl", "product": "O[C]=S + [CH2]Cl", "bond_dissociation_enthalpy_kj_per_mol": 359.2}
{"substituent": "phenyl", "molecule": "OC(=S)Cc1ccccc1", "product": "O[C]=S + [CH2]c1ccccc1", "bond_dissociation_enthalpy_kj_per_mol": 330.4}

{"substituent": "nitro", "molecule": "O=CC1CCN([N+](=O)[O-])CC1", "product": "O=C[C]1CCN([N+](=O)[O-])CC1 + [H]", "bond_dissociation_enthalpy_kj_per_mol": 362.0}
{"substituent": "H", "molecule": "O=CC1CCNCC1", "product": "O=C[C]1CCNCC1 + [H]", "bond_dissociation_enthalpy_kj_per_mol": 362.3}
{"substituent": "phenyl", "molecule": "O=CC1CCN(c2ccccc2)CC1", "product": "O=C[C]1CCN(c2ccccc2)CC1 + [H]", "bond_dissociation_enthalpy_kj_per_mol": 348.4}
{"substituent": "hydroxy", "molecule": "O=CC1CCN(O)CC1", "product": "O=C[C]1CCN(O)CC1 + [H]", "bond_dissociation_enthalpy_kj_per_mol": 364.3}
{"substituent": "methyl", "molecule": "CN1CCC(C=O)CC1", "product": "CN1CC[C](C=O)CC1 + [H]", "bond_dissociation_enthalpy_kj_per_mol": 363.3}
{"substituent": "acetyl", "molecule": "CC(=O)N1CCC(C=O)CC1", "product": "CC(=O)N1CC[C](C=O)CC1 + [H]", "bond_dissociation_enthalpy_kj_per_mol": 363.0}
{"substituent": "isopropyl", "molecule": "CC(C)N1CCC(C=O)CC1", "product": "CC(C)N1CC[C](C=O)CC1 + [H]", "bond_dissociation_enthalpy_kj_per_mol": 362.7}
{"substituent": "carbamoyl", "molecule": "NC(=O)N1CCC(C=O)CC1", "product": "NC(=O)N1CC[C](C=O)CC1 + [H]", "bond_dissociation_enthalpy_kj_per_mol": 361.3}
{"substituent": "tert-butyl", "molecule": "CC(C)(C)N1CCC(C=O)CC1", "product": "CC(C)(C)N1CC[C](C=O)CC1 + [H]", "bond_dissociation_enthalpy_kj_per_mol": 360.9}
{"substituent": "methylsulfonyl", "molecule": "CS(=O)(=O)N1CCC(C=O)CC1", "product": "CS(=O)(=O)N1CC[C](C=O)CC1 + [H]", "bond_dissociation_enthalpy_kj_per_mol": 366.0}
{"substituent": "formyl", "molecule": "O=CC1CCN(C=O)CC1", "product": "O=C[C]1CCN(C=O)CC1 + [H]", "bond_dissociation_enthalpy_kj_per_mol": 364.4}
{"substituent": "fluoro", "molecule": "O=CC1CCN(F)CC1", "product": "O=C[C]1CCN(F)CC1 + [H]", "bond_dissociation_enthalpy_kj_per_mol": 365.1}
{"substituent": "cyano", "molecule": "N#CN1CCC(C=O)CC1", "product": "N#CN1CC[C](C=O)CC1 + [H]", "bond_dissociation_enthalpy_kj_per_mol": 364.4}
{"substituent": "acetoxy", "molecule": "CC(=O)ON1CCC(C=O)CC1", "product": "CC(=O)ON1CC[C](C=O)CC1 + [H]", "bond_dissociation_enthalpy_kj_per_mol": 365.0}
{"substituent": "carboxy", "molecule": "O=CC1CCN(C(=O)O)CC1", "product": "O=C[C]1CCN(C(=O)O)CC1 + [H]", "bond_dissociation_enthalpy_kj_per_mol": 363.2}
{"substituent": "benzyl", "molecule": "O=CC1CCN(Cc2ccccc2)CC1", "product": "O=C[C]1CCN(Cc2ccccc2)CC1 + [H]", "bond_dissociation_enthalpy_kj_per_mol": 363.5}
{"substituent": "vinyl", "molecule": "C=CN1CCC(C=O)CC1", "product": "C=CN1CC[C](C=O)CC1 + [H]", "bond_dissociation_enthalpy_kj_per_mol": 363.6}
{"substituent": "trifluoromethyl", "molecule": "O=CC1CCN(C(F)(F)F)CC1", "product": "O=C[C]1CCN(C(F)(F)F)CC1 + [H]", "bond_dissociation_enthalpy_kj_per_mol": 365.9}
{"substituent": "hydroxymethyl", "molecule": "O=CC1CCN(CO)CC1", "product": "O=C[C]1CCN(CO)CC1 + [H]", "bond_dissociation_enthalpy_kj_per_mol": 364.0}
{"substituent": "methoxycarbonyl", "molecule": "COC(=O)N1CCC(C=O)CC1", "product": "COC(=O)N1CC[C](C=O)CC1 + [H]", "bond_dissociation_enthalpy_kj_per_mol": 362.3}
{"substituent": "amino", "molecule": "NN1CCC(C=O)CC1", "product": "NN1CC[C](C=O)CC1 + [H]", "bond_dissociation_enthalpy_kj_per_mol": 364.9}
{"substituent": "ethyl", "molecule": "CCN1CCC(C=O)CC1", "product": "CCN1CC[C](C=O)CC1 + [H]", "bond_dissociation_enthalpy_kj_per_mol": 363.4}
{"substituent": "acetamido", "molecule": "CC(=O)NN1CCC(C=O)CC1", "product": "CC(=O)NN1CC[C](C=O)CC1 + [H]", "bond_dissociation_enthalpy_kj_per_mol": 366.0}
{"substituent": "chloro", "molecule": "O=CC1CCN(Cl)CC1", "product": "O=C[C]1CCN(Cl)CC1 + [H]", "bond_dissociation_enthalpy_kj_per_mol": 365.5}
{"substituent": "methoxy", "molecule": "CON1CCC(C=O)CC1", "product": "CON1CC[C](C=O)CC1 + [H]", "bond_dissociation_enthalpy_kj_per_mol": 364.9}
{"substituent": "ethynyl", "molecule": "C#CN1CCC(C=O)CC1", "product": "C#CN1CC[C](C=O)CC1 + [H]", "bond_dissociation_enthalpy_kj_per_mol": 362.6}
{"substituent": "cyclopropyl", "molecule": "O=CC1CCN(C2CC2)CC1", "product": "O=C[C]1CCN(C2CC2)CC1 + [H]", "bond_dissociation_enthalpy_kj_per_mol": 363.4}
{"substituent": "aminomethyl", "molecule": "NCN1CCC(C=O)CC1", "product": "NCN1CC[C](C=O)CC1 + [H]", "bond_dissociation_enthalpy_kj_per_mol": 363.8}
{"substituent": "methylthio", "molecule": "CSN1CCC(C=O)CC1", "product": "CSN1CC[C](C=O)CC1 + [H]", "bond_dissociation_enthalpy_kj_per_mol": 362.8}
{"substituent": "dimethylamino", "molecule": "CN(C)N1CCC(C=O)CC1", "product": "CN(C)N1CC[C](C=O)CC1 + [H]", "bond_dissociation_enthalpy_kj_per_mol": 363.7}
{"substituent": "mercapto", "molecule": "O=CC1CCN(S)CC1", "product": "O=C[C]1CCN(S)CC1 + [H]", "bond_dissociation_enthalpy_kj_per_mol": 364.5}
{"substituent": "bromo", "molecule": "O=CC1CCN(Br)CC1", "product": "O=C[C]1CCN(Br)CC1 + [H]", "bond_dissociation_enthalpy_kj_per_mol": 359.8}

{"substituent": "mercapto", "molecule": "CN(CS)C(=O)CN", "product": "[CH2]N(CS)C(=O)CN + [H]", "bond_dissociation_enthalpy_kj_per_mol": 391.0}
{"substituent": "methoxycarbonyl", "molecule": "COC(=O)CN(C)C(=O)CN", "product": "[CH2]N(CC(=O)OC)C(=O)CN + [H]", "bond_dissociation_enthalpy_kj_per_mol": 391.9}
{"substituent": "dimethylamino", "molecule": "CN(C)CN(C)C(=O)CN", "product": "[CH2]N(CN(C)C)C(=O)CN + [H]", "bond_dissociation_enthalpy_kj_per_mol": 395.2}
{"substituent": "vinyl", "molecule": "C=CCN(C)C(=O)CN", "product": "[CH2]N(CC=C)C(=O)CN + [H]", "bond_dissociation_enthalpy_kj_per_mol": 388.9}
{"substituent": "phenyl", "molecule": "CN(Cc1ccccc1)C(=O)CN", "product": "[CH2]N(Cc1ccccc1)C(=O)CN + [H]", "bond_dissociation_enthalpy_kj_per_mol": 387.5}
{"substituent": "methyl", "molecule": "CCN(C)C(=O)CN", "product": "[CH2]N(CC)C(=O)CN + [H]", "bond_dissociation_enthalpy_kj_per_mol": 383.1}
{"substituent": "methylsulfonyl", "molecule": "CN(CS(C)(=O)=O)C(=O)CN", "product": "[CH2]N(CS(C)(=O)=O)C(=O)CN + [H]", "bond_dissociation_enthalpy_kj_per_mol": 395.7}
{"substituent": "hydroxymethyl", "molecule": "CN(CCO)C(=O)CN", "product": "[CH2]N(CCO)C(=O)CN + [H]", "bond_dissociation_enthalpy_kj_per_mol": 385.7}
{"substituent": "carbamoyl", "molecule": "CN(CC(N)=O)C(=O)CN", "product": "[CH2]N(CC(N)=O)C(=O)CN + [H]", "bond_dissociation_enthalpy_kj_per_mol": 390.0}
{"substituent": "H", "molecule": "CN(C)C(=O)CN", "product": "[CH2]N(C)C(=O)CN + [H]", "bond_dissociation_enthalpy_kj_per_mol": 384.8}
{"substituent": "nitro", "molecule": "CN(C[N+](=O)[O-])C(=O)CN", "product": "[CH2]N(C[N+](=O)[O-])C(=O)CN + [H]", "bond_dissociation_enthalpy_kj_per_mol": 398.7}
{"substituent": "amino", "molecule": "CN(CN)C(=O)CN", "product": "[CH2]N(CN)C(=O)CN + [H]", "bond_dissociation_enthalpy_kj_per_mol": 390.2}
{"substituent": "4-aminophenyl", "molecule": "CN(Cc1ccc(N)cc1)C(=O)CN", "product": "[CH2]N(Cc1ccc(N)cc1)C(=O)CN + [H]", "bond_dissociation_enthalpy_kj_per_mol": 387.1}
{"substituent": "aminomethyl", "molecule": "CN(CCN)C(=O)CN", "product": "[CH2]N(CCN)C(=O)CN + [H]", "bond_dissociation_enthalpy_kj_per_mol": 389.2}
{"substituent": "cyano", "molecule": "CN(CC#N)C(=O)CN", "product": "[CH2]N(CC#N)C(=O)CN + [H]", "bond_dissociation_enthalpy_kj_per_mol": 396.9}
{"substituent": "carboxy", "molecule": "CN(CC(=O)O)C(=O)CN", "product": "[CH2]N(CC(=O)O)C(=O)CN + [H]", "bond_dissociation_enthalpy_kj_per_mol": 396.8}
{"substituent": "trimethylsilyl", "molecule": "CN(C[Si](C)(C)C)C(=O)CN", "product": "[CH2]N(C[Si](C)(C)C)C(=O)CN + [H]", "bond_dissociation_enthalpy_kj_per_mol": 381.1}
{"substituent": "hydroxy", "molecule": "CN(CO)C(=O)CN", "product": "[CH2]N(CO)C(=O)CN + [H]", "bond_dissociation_enthalpy_kj_per_mol": 391.3}
{"substituent": "chloro", "molecule": "CN(CCl)C(=O)CN", "product": "[CH2]N(CCl)C(=O)CN + [H]", "bond_dissociation_enthalpy_kj_per_mol": 397.3}
{"substituent": "ethyl", "molecule": "CCCN(C)C(=O)CN", "product": "[CH2]N(CCC)C(=O)CN + [H]", "bond_dissociation_enthalpy_kj_per_mol": 383.6}
{"substituent": "methylthio", "molecule": "CSCN(C)C(=O)CN", "product": "[CH2]N(CSC)C(=O)CN + [H]", "bond_dissociation_enthalpy_kj_per_mol": 389.7}
{"substituent": "ethynyl", "molecule": "C#CCN(C)C(=O)CN", "product": "C#CCN([CH2])C(=O)CN + [H]", "bond_dissociation_enthalpy_kj_per_mol": 389.8}
{"substituent": "tert-butyl", "molecule": "CN(CC(C)(C)C)C(=O)CN", "product": "[CH2]N(CC(C)(C)C)C(=O)CN + [H]", "bond_dissociation_enthalpy_kj_per_mol": 393.2}
{"substituent": "bromo", "molecule": "CN(CBr)C(=O)CN", "product": "[CH2]N(CBr)C(=O)CN + [H]", "bond_dissociation_enthalpy_kj_per_mol": 398.1}
{"substituent": "trifluoromethyl", "molecule": "CN(CC(F)(F)F)C(=O)CN", "product": "[CH2]N(CC(F)(F)F)C(=O)CN + [H]", "bond_dissociation_enthalpy_kj_per_mol": 391.1}
{"substituent": "benzyl", "molecule": "CN(CCc1ccccc1)C(=O)CN", "product": "[CH2]N(CCc1ccccc1)C(=O)CN + [H]", "bond_dissociation_enthalpy_kj_per_mol": 389.0}
{"substituent": "acetamido", "molecule": "CC(=O)NCN(C)C(=O)CN", "product": "[CH2]N(CNC(C)=O)C(=O)CN + [H]", "bond_dissociation_enthalpy_kj_per_mol": 389.4}
{"substituent": "acetoxy", "molecule": "CC(=O)OCN(C)C(=O)CN", "product": "[CH2]N(COC(C)=O)C(=O)CN + [H]", "bond_dissociation_enthalpy_kj_per_mol": 394.0}
{"substituent": "fluoro", "molecule": "CN(CF)C(=O)CN", "product": "[CH2]N(CF)C(=O)CN + [H]", "bond_dissociation_enthalpy_kj_per_mol": 399.8}
{"substituent": "cyclopropyl", "molecule": "CN(CC1CC1)C(=O)CN", "product": "[CH2]N(CC1CC1)C(=O)CN + [H]", "bond_dissociation_enthalpy_kj_per_mol": 383.9}
{"substituent": "isopropyl", "molecule": "CC(C)CN(C)C(=O)CN", "product": "[CH2]N(CC(C)C)C(=O)CN + [H]", "bond_dissociation_enthalpy_kj_per_mol": 384.1}
{"substituent": "acetyl", "molecule": "CC(=O)CN(C)C(=O)CN", "product": "[CH2]N(CC(C)=O)C(=O)CN + [H]", "bond_dissociation_enthalpy_kj_per_mol": 394.7}
{"substituent": "methoxy", "molecule": "COCN(C)C(=O)CN", "product": "[CH2]N(COC)C(=O)CN + [H]", "bond_dissociation_enthalpy_kj_per_mol": 388.8}
{"substituent": "formyl", "molecule": "CN(CC=O)C(=O)CN", "product": "[CH2]N(CC=O)C(=O)CN + [H]", "bond_dissociation_enthalpy_kj_per_mol": 391.4}